**Computed dissociation curves (gas phase, molecules kept rigid in the shapes that they have in contact, zero with the same shapes far apart, from a machine-learned potential, ±0.1 kcal/mol)**

CC(=O)[SiH3] and c1ccoc1 (furan), Si···C:

distance (Å)  interaction energy (kcal/mol)
3.23          -2.3
3.43          -4.1
3.63          -4.5
3.83          -4.2
4.03          -3.7
4.33          -2.9
4.63          -2.2
5.13          -1.3
5.63          -0.8
6.63          -0.3
7.63          -0.2
9.63          0.0

COC/C=C/N and CS (methanethiol), N···S:

distance (Å)  interaction energy (kcal/mol)
3.19          -3.1
3.39          -4.8
3.59          -5.2
3.79          -5.0
3.99          -4.5
4.29          -3.6
4.59          -2.8
5.09          -1.8
5.59          -1.2
6.59          -0.5
7.59          -0.3
9.59          -0.1